# Proton affinities of Cc1ccc(C2COOO2)cc1 (calculated, isolated molecules, 298.15 K, ±2 kJ/mol)

ion formed: atom; proton affinity (kJ/mol)
Cc1ccc(C2CO[OH+]O2)cc1: O; 721